Calculated bond dissociation enthalpy by substituent (isolated molecules, 298.15 K, ±0.5 kcal/mol)

| substituent | molecule | product | bond dissociation enthalpy (kcal/mol) |
| --- | --- | --- | --- |
| ethyl | CCCCCCCC | CC[CH]CCCCC + [H] | 98.4 |
| H | hexane (CCCCCC) | CC[CH]CCC + [H] | 98.9 |
| fluoro | CCCCCCF | CC[CH]CCCF + [H] | 99.0 |
| hydroxymethyl | CCCCCCCO | CC[CH]CCCCO + [H] | 98.8 |
| methylsulfonyl | CCCCCCS(C)(=O)=O | CC[CH]CCCS(C)(=O)=O + [H] | 99.1 |
| methylthio | CCCCCCSC | CC[CH]CCCSC + [H] | 98.9 |
| carbamoyl | CCCCCCC(N)=O | CC[CH]CCCC(N)=O + [H] | 98.8 |
| amino | CCCCCCN | CC[CH]CCCN + [H] | 99.0 |
| acetamido | CCCCCCNC(C)=O | CC[CH]CCCNC(C)=O + [H] | 99.0 |
| cyclopropyl | CCCCCCC1CC1 | CC[CH]CCCC1CC1 + [H] | 98.4 |
| trifluoromethyl | CCCCCCC(F)(F)F | CC[CH]CCCC(F)(F)F + [H] | 99.1 |
| methoxycarbonyl | CCCCCCC(=O)OC | CC[CH]CCCC(=O)OC + [H] | 99.1 |
| ethynyl | C#CCCCCCC | C#CCCC[CH]CC + [H] | 99.0 |
| cyano | CCCCCCC#N | CC[CH]CCCC#N + [H] | 99.1 |
| methylsulfonyloxy | CCCCCCOS(C)(=O)=O | CC[CH]CCCOS(C)(=O)=O + [H] | 99.0 |
| isopropyl | CCCCCCC(C)C | CC[CH]CCCC(C)C + [H] | 98.7 |
| methoxy | CCCCCCOC | CC[CH]CCCOC + [H] | 98.8 |
| acetoxy | CCCCCCOC(C)=O | CC[CH]CCCOC(C)=O + [H] | 99.0 |
| dimethylamino | CCCCCCN(C)C | CC[CH]CCCN(C)C + [H] | 99.0 |
| chloro | CCCCCCCl | CC[CH]CCCCl + [H] | 99.0 |